Enthalpies of isomers, computed (gas phase, 298.15 K):

C7H8N2O2 (±2 kJ/mol)

isomer: enthalpy above the lowest of these (kJ/mol)
COc1cnccc1/C=N/O: 246.6
C=C(C(=O)OC)c1c[nH]cn1: 57.4
COc1ccc(/C=N/O)nc1: 237.2
COc1ncccc1/C=N/O: 208.3
O=C(O)n1cnc2c1CCC2: 0.0

C8H12O3 (±0.9 kJ/mol)

CCOC(=O)/C=C/CC(C)=O: 2.7
CCOC(=O)/C=C\CC(C)=O: 0.0

C6H4N2O (±1.7 kJ/mol)

N#COc1ccncc1: 90.7
c1nncc2cocc12: 168.1
c1cnc2oncc2c1: 93.4
c1cnc2cnoc2c1: 106.3
c1cnc2cocc2n1: 99.8
c1cc2ccoc2nn1: 106.0
c1ccc2nonc2c1: 202.6
c1cc2cnoc2cn1: 113.1
c1cc2ncoc2cn1: 0.0
c1ccc2onnc2c1: 112.9
c1cnc2conc2c1: 148.7
c1cc2cnncc2o1: 117.0

C9H8N4O2S (±3 kJ/mol)

NCc1nccnc1C(=O)Oc1cnsc1: 19.3
O=S(=O)(Nc1cnncn1)c1ccccc1: 80.9
O=S(=O)(Nc1cccnn1)c1cccnc1: 92.2
COC(=O)c1ccnnc1Nc1cnsc1: 39.4
O=S(=O)(Nc1ccccc1)c1cnncn1: 121.4
O=S(=O)(Nc1ccccn1)c1ccncn1: 2.9
O=C(c1nnco1)n1cnc2c1SCCC2: 42.1
COC(=O)c1ccc(/N=C/c2ncn[nH]2)s1: 0.0